**Enthalpies of isomers, calculated (gas phase, 298.15 K)**

**C11H18BNO4Si (±3 kJ/mol)**

isomer: relative enthalpy (kJ/mol)
CC(=O)Nc1c(O)cccc1B(O)O[Si](C)(C)C: 0.0
CCOB(OC(=O)O)c1ccnc([Si](C)(C)C)c1: 211.5

**C8H13NO2 (±0.9 kJ/mol)**

CN(C)/C=C\C=C\CC(=O)O: 20.3
CN(C)/C=C/C=C\CC(=O)O: 1.7
CN(C)/C=C/C=C/CC(=O)O: 0.0
CN(C)/C=C\C=C/CC(=O)O: 19.2